Electron affinities of radicals (computed, gas phase, 298.15 K, ±2 kJ/mol)

radical: anion | electron affinity (kJ/mol)
[NH]Cc1cccc(OCO)c1: [NH-]Cc1cccc(OCO)c1 | 128.2
[CH2]S(=O)(=O)c1ccc2cc(N)oc2c1: [CH2-]S(=O)(=O)c1ccc2cc(N)oc2c1 | 215.5
C=CC(=C)[S]: C=CC(=C)[S-] | 221.7
CC(C)CSC[S]: CC(C)CSC[S-] | 231.3
CS(=O)(=O)c1ccc2cc([NH])oc2c1: CS(=O)(=O)c1ccc2cc([NH-])oc2c1 | 248.0
[C]#CC1CC(C(F)(F)F)CCCc2ncccc21: [C-]#CC1CC(C(F)(F)F)CCCc2ncccc21 | 329.6
[C]#Cc1cccnc1ON=O: [C-]#Cc1cccnc1ON=O | 339.2
COC(CC1CC1)(OC)C([O])=O: COC(CC1CC1)(OC)C(=O)[O-] | 348.6